**Electron affinities of radicals, calculated (isolated molecules, 298.15 K, ±0.5 kcal/mol)**

radical: anion | electron affinity (kcal/mol)
C#CC1CCCC(C#C)[N]1: C#CC1CCCC(C#C)[N-]1 | 32.7
[C]#CC1CCCC(Br)N1: [C-]#CC1CCCC(Br)N1 | 73.3
[C]#CC1CCCC(C#C)N1: [C-]#CC1CCCC(C#C)N1 | 73.7